Electron affinities of radicals (calculated, isolated molecules, 298.15 K, from a machine-learned potential, ±0.5 kcal/mol)

| radical | anion | electron affinity (kcal/mol) |
| --- | --- | --- |
| [C]#CCCCCC=O | [C-]#CCCCCC=O | 72.2 |
| C#CCCC[CH]C=O | C#CCCC[CH-]C=O | 44.0 |
| N#C[C]1CC(Cl)CCC1=O | N#C[C-]1CC(Cl)CCC1=O | 67.4 |
| N#CC1CC(Cl)C[CH]C1=O | N#CC1CC(Cl)C[CH-]C1=O | 58.9 |
| [O]CC1CCCCC1 | [O-]CC1CCCCC1 | 43.1 |